Proton affinity by substituent (calculated, isolated molecules, 298.15 K, ±2 kJ/mol)

| substituent | molecule | product | proton affinity (kJ/mol) |
| --- | --- | --- | --- |
| chloro | ClCSCc1ccccc1 | ClC[SH+]Cc1ccccc1 | 818.7 |
| bromo | BrCSCc1ccccc1 | BrC[SH+]Cc1ccccc1 | 821.6 |
| methylsulfonyl | CS(=O)(=O)CSCc1ccccc1 | CS(=O)(=O)C[SH+]Cc1ccccc1 | 827.1 |
| methylthio | CSCSCc1ccccc1 | CSC[SH+]Cc1ccccc1 | 855.4 |
| acetamido | CC(=O)NCSCc1ccccc1 | CC(=O)NC[SH+]Cc1ccccc1 | 867.1 |
| ethyl | CCCSCc1ccccc1 | CCC[SH+]Cc1ccccc1 | 868.4 |
| tert-butyl | CC(C)(C)CSCc1ccccc1 | CC(C)(C)C[SH+]Cc1ccccc1 | 876.5 |
| benzyl | c1ccc(CCSCc2ccccc2)cc1 | c1ccc(CC[SH+]Cc2ccccc2)cc1 | 878.4 |